**Calculated bond dissociation enthalpies of COC(=O)c1oc(C(C)(C)C)cc1N(C)C (isolated molecules, 298.15 K, machine-learned potential, ±0.6 kcal/mol)**

bond,radicals formed,bond dissociation enthalpy (kcal/mol)
C-N,C[N]c1cc(C(C)(C)C)oc1C(=O)OC + [CH3] (methyl radical),69.8
C-C,COC(=O)c1oc([C](C)C)cc1N(C)C + [CH3] (methyl radical),72.1
C-O,[CH3] (methyl radical) + CN(C)c1cc(C(C)(C)C)oc1C([O])=O,76.7
C-H,[CH2]N(C)c1cc(C(C)(C)C)oc1C(=O)OC + [H] (hydrogen atom),92.4
C-O,C[O] (methoxy radical) + CN(C)c1cc(C(C)(C)C)oc1[C]=O,96.9
C-H,[CH2]OC(=O)c1oc(C(C)(C)C)cc1N(C)C + [H] (hydrogen atom),98.6
C-N,COC(=O)c1[c]cc(C(C)(C)C)o1 + C[N]C,100.8
C-H,[CH2]C(C)(C)c1cc(N(C)C)c(C(=O)OC)o1 + [H] (hydrogen atom),103.0
C-C,COC(=O)c1o[c]cc1N(C)C + C[C](C)C (tert-butyl radical),109.6
C-C,CO[C]=O + CN(C)c1[c]oc(C(C)(C)C)c1,109.9
C-H,COC(=O)c1oc(C(C)(C)C)[c]c1N(C)C + [H] (hydrogen atom),119.1